Electron affinities of radicals (computed, gas phase, 298.15 K, machine-learned potential, ±2 kJ/mol)

radical: anion | electron affinity (kJ/mol)
- O[N]C1CCC(O)NC1: O[N-]C1CCC(O)NC1 | 60.9
- [O]NC1CCC(O)NC1: [O-]NC1CCC(O)NC1 | 85.8
- CC(=O)C1CCN(C[NH])C1: CC(=O)C1CCN(C[NH-])C1 | 122.3
- ONC1CCC(O)[N]C1: ONC1CCC(O)[N-]C1 | 136.0
- CC(C)(C)c1nc([O])c[nH]1: CC(C)(C)c1nc([O-])c[nH]1 | 145.3
- CC(=O)[C]1CCN(CN)C1: CC(=O)[C-]1CCN(CN)C1 | 160.3
- [NH]c1cc(-c2ccccc2)n[nH]1: [NH-]c1cc(-c2ccccc2)n[nH]1 | 176.5
- [CH2]C(=O)C1CCN(CN)C1: [CH2-]C(=O)C1CCN(CN)C1 | 201.5
- CNC(OC)OC(Cl)Nc1nonc1N[O]: CNC(OC)OC(Cl)Nc1nonc1N[O-] | 202.4
- [O]C1CCC(NO)CN1: [O-]C1CCC(NO)CN1 | 210.7
- CC(C)(C)C1=NC(O)=C[N]1: CC(C)(C)c1nc(O)c[n-]1 | 210.8
- CNC(OC)OC(Cl)Nc1nonc1[N]O: CNC(OC)OC(Cl)Nc1nonc1[N-]O | 221.1
- NC1=CC(c2ccccc2)=N[N]1: Nc1cc(-c2ccccc2)n[n-]1 | 233.8
- O=C[C](C(=O)CO)C(=O)c1nnnn1C#CC1CSCS1: O=C[C-](C(=O)CO)C(=O)c1nnnn1C#CC1CSCS1 | 419.6